Geometry of C#C[C@]12CCCC[C@@H]1CCCC[C@H]2OC, C14H22O, computed (gas phase, Å, at the energy minimum):

37
C#C[C@]12CCCC[C@@H]1CCCC[C@H]2OC C14H22O
C 1.5589 -2.7351 -0.2727
C 1.1456 -1.6203 -0.0655
C 0.6719 -0.2547 0.2011
C 1.6773 0.4265 1.1552
C 1.7627 -0.2680 2.5074
C 0.3897 -0.3500 3.1616
C -0.6238 -1.0057 2.2310
C -0.7174 -0.2877 0.8837
C -1.8388 -0.8734 0.0227
C -2.3779 0.0966 -1.0293
C -1.5967 0.1661 -2.3469
C -0.1023 -0.1488 -2.2780
C 0.6767 0.5166 -1.1399
O 0.2140 1.8303 -0.8730
C 0.5954 2.7504 -1.8705
H 1.9213 -3.7164 -0.4547
H 1.3525 1.4602 1.2848
H 2.6576 0.4457 0.6743
H 2.1631 -1.2754 2.3719
H 2.4600 0.2702 3.1514
H 0.0464 0.6606 3.4036
H 0.4490 -0.8993 4.1026
H -0.3530 -2.0524 2.0631
H -1.6120 -1.0034 2.6957
H -0.9675 0.7597 1.0831
H -1.5139 -1.8141 -0.4326
H -2.6583 -1.1321 0.6971
H -3.4108 -0.1681 -1.2622
H -2.4089 1.0898 -0.5786
H -1.7381 1.1597 -2.7762
H -2.0329 -0.5345 -3.0622
H 0.3481 0.1436 -3.2289
H 0.0535 -1.2247 -2.2002
H 1.7322 0.5726 -1.4413
H 1.6855 2.8099 -1.9514
H 0.2046 3.7207 -1.5771
H 0.1863 2.4849 -2.8489

Rotational constants (GHz): 0.858, 0.519, 0.475